# Conformers, computed (isolated molecules, atoms numbered as in the SMILES, hydrogens last, from a machine-learned potential, ±0.1 kcal/mol)

## CC(C)/C=C\C=N/S(C)(=O)=O

| conformer | shape | ΔE (kcal/mol) |
| --- | --- | --- |
| 1 | C1-C2-C4-C5 118°; C4-C5-C6-N7 -179°; C6-N7-S8-C9 180° | 0.00 |
| 2 | C1-C2-C4-C5 114°; C4-C5-C6-N7 -176°; C6-N7-S8-C9 178° | 0.03 |

## CC(C)/C=C\C=N\S(C)(=O)=O

| conformer | shape | ΔE (kcal/mol) |
| --- | --- | --- |
| 1 | C1-C2-C4-C5 114°; C4-C5-C6-N7 -178°; C6-N7-S8-C9 130° | 0.00 |
| 2 | C1-C2-C4-C5 -120°; C4-C5-C6-N7 -179°; C6-N7-S8-C9 179° | 1.21 |
| 3 | C1-C2-C4-C5 -90°; C4-C5-C6-N7 12°; C6-N7-S8-C9 126° | 2.39 |
| 4 | C1-C2-C4-C5 63°; C4-C5-C6-N7 -179°; C6-N7-S8-C9 131° | 3.08 |
| 5 | C1-C2-C4-C5 65°; C4-C5-C6-N7 178°; C6-N7-S8-C9 127° | 3.09 |

## COc1ccc([C@@H]2C[C@@H]2/C=C/CO)cc1

| conformer | shape | ΔE (kcal/mol) |
| --- | --- | --- |
| 1 | C1-O2-C3-C4 178°; C5-C6-C7-C8 142°; C8-C9-C10-C11 151°; C10-C11-C12-O13 -115°; C11-C12-O13-H29 54° | 0.00 |
| 2 | C1-O2-C3-C4 -2°; C5-C6-C7-C8 150°; C8-C9-C10-C11 9°; C10-C11-C12-O13 112°; C11-C12-O13-H29 -45° | 0.53 |
| 3 | C1-O2-C3-C4 179°; C5-C6-C7-C8 140°; C8-C9-C10-C11 146°; C10-C11-C12-O13 6°; C11-C12-O13-H29 59° | 1.08 |
| 4 | C1-O2-C3-C4 179°; C5-C6-C7-C8 -45°; C8-C9-C10-C11 147°; C10-C11-C12-O13 -115°; C11-C12-O13-H29 -61° | 1.59 |

## COc1ccc([C@@H]2C[C@H]2/C=C/CO)cc1

| conformer | shape | ΔE (kcal/mol) |
| --- | --- | --- |
| 1 | C1-O2-C3-C4 -1°; C5-C6-C7-C8 116°; C8-C9-C10-C11 -146°; C10-C11-C12-O13 118°; C11-C12-O13-H29 -52° | 0.00 |
| 2 | C1-O2-C3-C4 179°; C5-C6-C7-C8 30°; C8-C9-C10-C11 -13°; C10-C11-C12-O13 120°; C11-C12-O13-H29 -55° | 0.23 |
| 3 | C1-O2-C3-C4 180°; C5-C6-C7-C8 143°; C8-C9-C10-C11 92°; C10-C11-C12-O13 119°; C11-C12-O13-H29 -55° | 1.21 |
| 4 | C1-O2-C3-C4 -179°; C5-C6-C7-C8 -46°; C8-C9-C10-C11 91°; C10-C11-C12-O13 119°; C11-C12-O13-H29 -55° | 1.25 |
| 5 | C1-O2-C3-C4 -180°; C5-C6-C7-C8 -52°; C8-C9-C10-C11 -20°; C10-C11-C12-O13 6°; C11-C12-O13-H29 60° | 1.79 |

## CC(C)[C@@H]1CC[C@@H](N(C)CC(=O)c2nnon2)C[C@@H]2COCC[C@@H]21

| conformer | shape | ΔE (kcal/mol) |
| --- | --- | --- |
| 1 | C1-C2-C4-C5 179°; C6-C7-N8-C9 -152°; C7-N8-C10-C11 -78°; N8-C10-C11-O12 128°; C10-C11-C13-N14 156°; C18 on C19 axial; C4 on C24 equatorial | 0.00 |
| 2 | C1-C2-C4-C5 -83°; C6-C7-N8-C9 -176°; C7-N8-C10-C11 -63°; N8-C10-C11-O12 -2°; C10-C11-C13-N14 3°; C18 on C19 axial; C4 on C24 equatorial | 1.16 |
| 3 | C1-C2-C4-C5 178°; C6-C7-N8-C9 80°; C7-N8-C10-C11 73°; N8-C10-C11-O12 -2°; C10-C11-C13-N14 -1°; C18 on C19 axial; C4 on C24 equatorial | 1.31 |
| 4 | C1-C2-C4-C5 -163°; C6-C7-N8-C9 -72°; C7-N8-C10-C11 158°; N8-C10-C11-O12 111°; C10-C11-C13-N14 158°; C18 on C19 axial; C4 on C24 equatorial | 1.59 |
| 5 | C1-C2-C4-C5 -58°; C6-C7-N8-C9 -72°; C7-N8-C10-C11 -166°; N8-C10-C11-O12 4°; C10-C11-C13-N14 -178°; C18 on C19 axial; C4 on C24 equatorial | 2.84 |

## CC(C)[C@@H]1CC[C@@H](N(C)CC(=O)c2nnon2)C[C@H]2COCC[C@@H]21

| conformer | shape | ΔE (kcal/mol) |
| --- | --- | --- |
| 1 | C1-C2-C4-C5 -60°; C6-C7-N8-C9 84°; C7-N8-C10-C11 -72°; N8-C10-C11-O12 -81°; C10-C11-C13-N14 -174° | 0.00 |
| 2 | C1-C2-C4-C5 46°; C6-C7-N8-C9 -69°; C7-N8-C10-C11 158°; N8-C10-C11-O12 120°; C10-C11-C13-N14 -31° | 0.57 |
| 3 | C1-C2-C4-C5 -60°; C6-C7-N8-C9 84°; C7-N8-C10-C11 -57°; N8-C10-C11-O12 96°; C10-C11-C13-N14 164° | 1.04 |
| 4 | C1-C2-C4-C5 -56°; C6-C7-N8-C9 65°; C7-N8-C10-C11 155°; N8-C10-C11-O12 3°; C10-C11-C13-N14 3° | 1.26 |
| 5 | C1-C2-C4-C5 -58°; C6-C7-N8-C9 -165°; C7-N8-C10-C11 -63°; N8-C10-C11-O12 1°; C10-C11-C13-N14 -4° | 1.36 |